Relaxed molecules: calculated positions (Å); atoms in no particular order

24
C8H12O4
C 0.077 0.046 0.480
H 2.924 2.681 -0.392
H 1.002 -1.892 0.846
O 3.306 1.314 1.141
H -0.501 0.729 1.108
O -2.206 -1.344 1.219
C 1.055 2.255 -0.449
O 1.991 -0.364 1.815
H 0.737 2.794 0.451
C 0.758 -0.977 1.389
C -2.999 -1.889 -0.960
C 1.274 0.791 -0.100
H 1.660 0.275 -0.985
C -0.835 -0.564 -0.565
H -1.201 0.203 -1.254
H -2.480 -2.614 -1.586
C -2.037 -1.276 0.021
H 0.185 -1.221 2.274
H -3.398 -1.119 -1.621
C 2.320 0.643 0.986
H -0.284 -1.279 -1.184
H 0.259 2.345 -1.189
H -3.810 -2.375 -0.427
O 2.204 2.836 -1.017

Bonds of each atom but hydrogen, with their lengths:
C1: H5 1.093, C10 1.529, C12 1.525, C14 1.515
O4: C20 1.203
O6: C17 1.212
C7: H9 1.096, C12 1.521, H22 1.091, O24 1.407
O8: C10 1.441, C20 1.345
C10: C1 1.529, H3 1.092, O8 1.441, H18 1.082
C11: H16 1.089, C17 1.505, H19 1.090, H23 1.085
C12: C1 1.525, C7 1.521, H13 1.095, C20 1.515
C14: C1 1.515, H15 1.094, C17 1.515, H21 1.095
C17: O6 1.212, C11 1.505, C14 1.515
C20: O4 1.203, O8 1.345, C12 1.515
O24: H2 0.966, C7 1.407

Double bonds: O4=C20, O6=C17

SMILES: CC(=O)C[C@H]1COC(=O)[C@@H]1CO

Atoms in the order of the SMILES: C11, C17, O6, C14, C1, C10, O8, C20, O4, C12, C7, O24

29
C8H18O2Si
H 2.227 1.452 1.763
C -1.100 -0.603 -0.792
C -0.009 -1.376 -0.073
C 2.727 -1.627 1.187
C 1.278 1.047 1.406
H 3.274 0.666 -1.118
H -2.861 3.401 0.241
H -3.275 2.017 1.283
C 2.345 0.123 -1.296
H -0.427 -1.797 0.847
C -2.286 -1.456 -1.190
O -2.145 1.746 -1.579
H 2.920 -2.513 0.580
H -2.705 -1.942 -0.309
C -2.494 2.483 0.687
O -1.549 0.414 0.138
H -1.967 -2.225 -1.891
H 2.300 -1.960 2.135
H 1.676 0.788 -1.844
H 2.576 -0.726 -1.942
H -0.707 -0.093 -1.672
H 0.762 1.837 0.860
C -2.059 1.537 -0.395
H 0.670 0.789 2.274
Si 1.579 -0.438 0.314
H -3.053 -0.850 -1.666
H -1.655 2.692 1.349
H 0.270 -2.230 -0.699
H 3.686 -1.155 1.404

Bonds of each atom but hydrogen, with their lengths:
C2: C3 1.518, C11 1.514, O16 1.449, H21 1.090
C3: C2 1.518, H10 1.095, Si25 1.885, H28 1.095
C4: H13 1.091, H18 1.092, Si25 1.869, H29 1.091
C5: H1 1.092, H22 1.090, H24 1.091, Si25 1.868
C9: H6 1.091, H19 1.091, H20 1.092, Si25 1.869
C11: C2 1.514, H14 1.090, H17 1.088, H26 1.087
O12: C23 1.205
C15: H7 1.085, H8 1.087, C23 1.502, H27 1.089
O16: C2 1.449, C23 1.344
C23: O12 1.205, C15 1.502, O16 1.344
Si25: C3 1.885, C4 1.869, C5 1.868, C9 1.869

Double bond: O12=C23

SMILES: CC(=O)O[C@H](C)C[Si](C)(C)C

Atoms in the order of the SMILES: C15, C23, O12, O16, C2, C11, C3, Si25, C9, C4, C5

15
C4H8N2S
C 1.709 -0.564 1.121
H -2.506 -0.405 -0.435
N -1.601 -0.843 -0.546
S 0.382 1.496 -1.670
H 0.977 -1.204 -0.720
H 0.359 -2.098 0.663
H 1.652 1.211 -1.361
C 0.623 -1.104 0.306
C -0.306 1.246 -0.008
H 0.372 1.682 0.724
H -1.231 1.822 0.009
C -0.624 -0.215 0.327
N 2.550 -0.092 1.760
H -1.325 -0.708 -1.513
H -1.030 -0.225 1.341

Bonds of each atom but hydrogen, with their lengths:
C1: C8 1.461, N13 1.157
N3: H2 1.012, C12 1.453, H14 1.015
S4: H7 1.338, C9 1.816
C8: C1 1.461, H5 1.090, H6 1.089, C12 1.532
C9: S4 1.816, H10 1.089, H11 1.090, C12 1.532
C12: N3 1.453, C8 1.532, C9 1.532, H15 1.092
N13: C1 1.157

Triple bond: C1#N13

SMILES: N#CC[C@H](N)CS

Atoms in the order of the SMILES: N13, C1, C8, C12, N3, C9, S4